## Computed conformers (gas phase, atoms numbered as in the SMILES, hydrogens last, from a machine-learned potential, ±0.4 kJ/mol)

### C[S@@](=O)C1=CCC[C@@H]1[SiH3]

conformer: shape; relative energy (kJ/mol)
1: C1-S2-C4-C5 -118°; 0.0
2: C1-S2-C4-C5 98°; 4.8

### CC(=O)NCOC(=O)NCOC(C)=O

conformer: shape | relative energy (kJ/mol)
1: C1-C2-N4-C5 -174°; C2-N4-C5-O6 91°; N4-C5-O6-C7 68°; C5-O6-C7-O8 0°; O6-C7-N9-C10 -173° | 0.0
2: C1-C2-N4-C5 15°; C2-N4-C5-O6 76°; N4-C5-O6-C7 71°; C5-O6-C7-O8 3°; O6-C7-N9-C10 -173° | 8.4
3: C1-C2-N4-C5 -174°; C2-N4-C5-O6 77°; N4-C5-O6-C7 64°; C5-O6-C7-O8 5°; O6-C7-N9-C10 14° | 9.5
4: C1-C2-N4-C5 24°; C2-N4-C5-O6 73°; N4-C5-O6-C7 74°; C5-O6-C7-O8 8°; O6-C7-N9-C10 24° | 13.6
5: C1-C2-N4-C5 -168°; C2-N4-C5-O6 72°; N4-C5-O6-C7 -127°; C5-O6-C7-O8 -20°; O6-C7-N9-C10 -23° | 14.7

### C#Cc1cc(OCC)ccc1C(=O)O

1: C4-C5-O6-C7 0°; C5-O6-C7-C8 179°; C10-C11-C12-O13 -180°; C11-C12-O14-H24 180° | 0.0
2: C4-C5-O6-C7 -1°; C5-O6-C7-C8 -180°; C10-C11-C12-O13 -1°; C11-C12-O14-H24 180° | 1.2
3: C4-C5-O6-C7 179°; C5-O6-C7-C8 -179°; C10-C11-C12-O13 179°; C11-C12-O14-H24 180° | 1.4
4: C4-C5-O6-C7 -179°; C5-O6-C7-C8 180°; C10-C11-C12-O13 0°; C11-C12-O14-H24 -180° | 2.3
5: C4-C5-O6-C7 4°; C5-O6-C7-C8 78°; C10-C11-C12-O13 -178°; C11-C12-O14-H24 -180° | 4.5

### COC(=O)c1cn[nH]c1S(C)(=O)=O

1: C1-O2-C3-O4 0°; O2-C3-C5-C6 12°; N8-C9-S10-C11 121° | 0.0
2: C1-O2-C3-O4 4°; O2-C3-C5-C6 -170°; N8-C9-S10-C11 114° | 4.5

### C[C@@H]1N[C@@](Br)(C(=O)O)C[C@@H]1[C@@H](O)c1ccccc1Cl

1: N3-C4-C6-O7 138°; C4-C6-O8-H25 -179°; C9-C10-C11-O12 61°; C10-C11-O12-H30 -177°; C10-C11-C13-C14 -52° | 0.0
2: N3-C4-C6-O7 -23°; C4-C6-O8-H25 177°; C9-C10-C11-O12 -49°; C10-C11-O12-H30 -173°; C10-C11-C13-C14 -97° | 1.4
3: N3-C4-C6-O7 -14°; C4-C6-O8-H25 177°; C9-C10-C11-O12 -44°; C10-C11-O12-H30 -172°; C10-C11-C13-C14 -97° | 7.0
4: N3-C4-C6-O7 177°; C4-C6-O8-H25 2°; C9-C10-C11-O12 52°; C10-C11-O12-H30 65°; C10-C11-C13-C14 114°; hydrogen bond O8-H···N3 1.89 Å | 10.7
5: N3-C4-C6-O7 161°; C4-C6-O8-H25 6°; C9-C10-C11-O12 -41°; C10-C11-O12-H30 -172°; C10-C11-C13-C14 -11°; hydrogen bond O8-H···N3 1.90 Å | 11.1

### C[C@@H]1N[C@@](Br)(C(=O)O)C[C@@H]1[C@H](O)c1ccccc1Cl

1: N3-C4-C6-O7 174°; C4-C6-O8-H25 3°; C9-C10-C11-O12 -177°; C10-C11-O12-H30 -178°; C10-C11-C13-C14 75°; hydrogen bond O8-H···N3 1.88 Å | 0.0
2: N3-C4-C6-O7 -15°; C4-C6-O8-H25 178°; C9-C10-C11-O12 -177°; C10-C11-O12-H30 -180°; C10-C11-C13-C14 76° | 0.8
3: N3-C4-C6-O7 178°; C4-C6-O8-H25 2°; C9-C10-C11-O12 -171°; C10-C11-O12-H30 -70°; C10-C11-C13-C14 -108°; hydrogen bond O8-H···N3 1.89 Å | 4.5
4: N3-C4-C6-O7 -16°; C4-C6-O8-H25 178°; C9-C10-C11-O12 170°; C10-C11-O12-H30 176°; C10-C11-C13-C14 35° | 5.9
5: N3-C4-C6-O7 176°; C4-C6-O8-H25 3°; C9-C10-C11-O12 -56°; C10-C11-O12-H30 163°; C10-C11-C13-C14 104°; hydrogen bond O8-H···N3 1.89 Å | 8.8